## Bonds broken and formed, computed (isolated molecules, 298.15 K, bond dissociation enthalpies in kcal/mol, ±0.6 kcal/mol)

NCc1c[nH]c(Cc2ccccc2)n1 + Cl → NCc1c[nH]c(Cl)n1 + Cc1ccccc1: ΔH 12.3 kcal/mol
  broken: C-C in NCc1c[nH]c(Cc2ccccc2)n1 97.7, Cl-H in Cl 103.0
  formed: C-Cl in NCc1c[nH]c(Cl)n1 98.9, C-H in Cc1ccccc1 89.5